Computed conformers of FC(F)[C@@H]1CCS[C@H]2CC[C@@H](Oc3cccnn3)S[C@H]2C1 (isolated molecules, atoms numbered as in the SMILES, hydrogens last, ±0.1 kcal/mol):

conformer	shape	relative energy (kcal/mol)
1	F1-C2-C4-C5 -178°; C10-C11-O12-C13 -83°; C11-O12-C13-C14 -179°; S7 on C8 equatorial; O12 on C11 axial; C21 on C20 axial	0.00
2	F1-C2-C4-C5 67°; C10-C11-O12-C13 -156°; C11-O12-C13-C14 -173°; S7 on C8 axial; O12 on C11 equatorial; C21 on C20 equatorial	1.87
3	F1-C2-C4-C5 -176°; C10-C11-O12-C13 -85°; C11-O12-C13-C14 -177°; S7 on C8 axial; O12 on C11 equatorial; C21 on C20 equatorial	2.17
4	F1-C2-C4-C5 70°; C10-C11-O12-C13 62°; C11-O12-C13-C14 179°; S7 on C8 axial; O12 on C11 equatorial; C21 on C20 equatorial	5.04
5	F1-C2-C4-C5 -172°; C10-C11-O12-C13 65°; C11-O12-C13-C14 173°; S7 on C8 axial; O12 on C11 equatorial; C21 on C20 equatorial	5.05